# Calculated vibrations (gas phase, harmonic)

## C[C@@H]1CC[C@@H](O)[C@@H](P(C)C)C1, C9H19OP

Harmonic vibrations (cm^-1): 47, 94, 125, 144, 193, 198, 213, 222, 233, 240, 283, 294, 336, 376, 385, 405, 416, 543, 592, 672, 694, 732, 757, 795, 826, 853, 868, 875, 902, 928, 956, 966, 968, 999, 1041, 1050, 1064, 1087, 1136, 1155, 1183, 1214, 1245, 1269, 1286, 1315, 1327, 1330, 1354, 1362, 1373, 1385, 1401, 1404, 1419, 1434, 1466, 1470, 1476, 1481, 1484, 1486, 1496, 1509, 1512, 2989, 3006, 3022, 3023, 3025, 3032, 3034, 3041, 3047, 3077, 3084, 3094, 3104, 3110, 3112, 3112, 3128, 3135, 3763
Zero-point energy: 7.333 eV
Entropy at 298.15 K (vibrations below 60 cm^-1 counted as 60): 463.2 J/(mol K)
Rotational constants (GHz): 1.421, 0.688, 0.559

## C[C@@H]1CC[C@@H](O)[C@H](P(C)C)C1, C9H19OP

Harmonic vibrations (cm^-1): 50, 91, 117, 147, 182, 195, 220, 235, 238, 251, 282, 294, 349, 371, 396, 425, 446, 446, 502, 596, 687, 732, 750, 800, 823, 854, 866, 891, 911, 941, 959, 968, 993, 1028, 1053, 1083, 1107, 1124, 1134, 1146, 1197, 1222, 1268, 1269, 1301, 1311, 1318, 1332, 1337, 1340, 1355, 1383, 1391, 1404, 1413, 1439, 1465, 1470, 1479, 1482, 1487, 1495, 1502, 1505, 1506, 2946, 3000, 3001, 3009, 3017, 3026, 3030, 3032, 3035, 3063, 3071, 3091, 3098, 3108, 3117, 3120, 3122, 3128, 3755
Zero-point energy: 7.323 eV
Entropy at 298.15 K (vibrations below 60 cm^-1 counted as 60): 465.2 J/(mol K)
Rotational constants (GHz): 1.239, 0.693, 0.520

## C[C@@H]1CC[C@H](O)[C@@H](P(C)C)C1, C9H19OP

Harmonic vibrations (cm^-1): 50, 83, 121, 165, 179, 192, 206, 224, 237, 254, 286, 327, 358, 381, 401, 417, 449, 475, 504, 639, 688, 732, 746, 796, 822, 842, 859, 893, 909, 938, 963, 971, 1005, 1015, 1019, 1074, 1094, 1112, 1137, 1147, 1189, 1223, 1251, 1261, 1306, 1310, 1319, 1331, 1347, 1350, 1376, 1381, 1386, 1400, 1420, 1440, 1465, 1470, 1479, 1481, 1488, 1491, 1503, 1510, 1515, 2942, 3013, 3016, 3021, 3030, 3032, 3032, 3036, 3045, 3068, 3072, 3094, 3105, 3116, 3117, 3120, 3122, 3128, 3751
Zero-point energy: 7.331 eV
Entropy at 298.15 K (vibrations below 60 cm^-1 counted as 60): 463.5 J/(mol K)
Rotational constants (GHz): 1.315, 0.692, 0.567

## C[C@@H]1CC[C@H](O)[C@H](P(C)C)C1, C9H19OP

Harmonic vibrations (cm^-1): 46, 101, 114, 132, 193, 213, 219, 229, 241, 247, 264, 290, 329, 344, 402, 404, 428, 470, 549, 675, 693, 732, 773, 805, 826, 856, 870, 881, 915, 930, 948, 966, 977, 994, 1024, 1074, 1089, 1112, 1132, 1156, 1190, 1214, 1260, 1271, 1292, 1312, 1321, 1330, 1339, 1347, 1380, 1390, 1392, 1410, 1413, 1434, 1466, 1470, 1476, 1480, 1484, 1485, 1498, 1504, 1506, 2986, 2990, 2995, 3023, 3024, 3026, 3026, 3033, 3035, 3074, 3078, 3089, 3101, 3106, 3113, 3113, 3128, 3135, 3764
Zero-point energy: 7.324 eV
Entropy at 298.15 K (vibrations below 60 cm^-1 counted as 60): 464.9 J/(mol K)
Rotational constants (GHz): 1.443, 0.656, 0.517

## C[C@@H]1CC[C@@H](O)N[C@]1(C)/C=C\c1cccnn1, C13H19N3O

Harmonic vibrations (cm^-1): 19, 45, 89, 103, 116, 149, 202, 214, 234, 244, 262, 265, 307, 319, 346, 377, 389, 403, 418, 447, 483, 505, 535, 570, 600, 620, 639, 676, 740, 766, 782, 825, 845, 857, 867, 888, 924, 958, 965, 974, 1000, 1010, 1011, 1034, 1039, 1057, 1068, 1093, 1108, 1114, 1133, 1158, 1166, 1172, 1193, 1216, 1224, 1242, 1253, 1272, 1297, 1306, 1335, 1359, 1372, 1392, 1400, 1408, 1414, 1422, 1428, 1446, 1474, 1483, 1485, 1497, 1503, 1507, 1515, 1527, 1590, 1628, 1684, 2976, 3011, 3028, 3031, 3037, 3039, 3068, 3095, 3104, 3118, 3124, 3130, 3136, 3160, 3191, 3199, 3215, 3494, 3796
Zero-point energy: 8.428 eV
Entropy at 298.15 K (vibrations below 60 cm^-1 counted as 60): 518.3 J/(mol K)
Rotational constants (GHz): 0.853, 0.332, 0.296

## C[C@@H]1CC[C@@H](O)N[C@H]1S(C)(=O)=O, C7H15NO3S

Harmonic vibrations (cm^-1): 42, 82, 127, 149, 175, 211, 239, 250, 259, 279, 321, 351, 363, 392, 398, 414, 503, 513, 534, 553, 624, 765, 773, 835, 865, 907, 945, 961, 974, 983, 1000, 1042, 1077, 1104, 1131, 1136, 1158, 1174, 1176, 1196, 1246, 1275, 1294, 1309, 1333, 1347, 1355, 1362, 1380, 1391, 1396, 1426, 1448, 1453, 1466, 1483, 1495, 1500, 1506, 1510, 2982, 3012, 3027, 3036, 3042, 3043, 3067, 3084, 3101, 3104, 3158, 3166, 3198, 3461, 3819
Zero-point energy: 6.277 eV
Entropy at 298.15 K (vibrations below 60 cm^-1 counted as 60): 458.4 J/(mol K)
Rotational constants (GHz): 1.225, 0.656, 0.483